Computed positions (nm) and forces (kJ/mol/nm, ±9), distorted molecules. Atoms in the order of the SMILES, hydrogens last

**CC/N=C(/CCC(C)=O)OC**

Energy above the relaxed shape: 124.1 kJ/mol

atom x y z Fx Fy Fz
C1 -0.1335 -0.2801 -0.0036 965 -2162 -1282
C2 -0.1390 -0.1501 -0.0849 2905 -3919 -1730
N3 -0.0641 -0.0607 -0.0097 629 4714 -98
C4 -0.0566 0.0607 -0.0576 211 -1421 125
C5 0.0178 0.1741 0.0180 438 -1605 -2802
C6 0.0848 0.1220 0.1389 -3442 -374 2120
C7 0.1887 0.0255 0.1131 613 -2162 910
C8 0.2049 -0.0915 0.2081 -663 194 1380
O9 0.2607 0.0349 0.0187 1241 393 -1706
O10 -0.1117 0.0872 -0.1836 968 106 1773
C11 -0.0917 0.2202 -0.2355 -1631 -1925 -233
H12 -0.0255 -0.3164 0.0077 -1314 719 -67
H13 -0.1778 -0.2794 0.0957 -93 493 -31
H14 -0.1823 -0.3633 -0.0608 176 587 457
H15 -0.0839 -0.1723 -0.1934 -1434 569 2404
H16 -0.2379 -0.1270 -0.1030 -1957 1007 -480
H17 -0.0567 0.2484 0.0322 -163 997 426
H18 0.0991 0.2048 -0.0518 -714 341 375
H19 0.1260 0.2013 0.1963 444 823 558
H20 0.0039 0.0738 0.2046 1191 584 -674
H21 0.2092 -0.0546 0.3155 -216 -343 -1112
H22 0.2997 -0.1428 0.1893 -425 -79 -202
H23 0.1131 -0.1572 0.1993 1131 590 30
H24 -0.1379 0.2895 -0.1717 -395 1104 791
H25 -0.1493 0.2122 -0.3253 -44 458 -677
H26 0.0084 0.2414 -0.2546 1578 313 -256

Bond to hydrogen, length, relaxed length, force on H away from its neighbour:
C1–H12 0.1145 0.1089 -1474
C1–H13 0.1087 0.1089 13
C1–H14 0.1121 0.1089 -745
C2–H15 0.1237 0.1093 -2850
C2–H16 0.1032 0.1093 2186
C5–H17 0.1062 0.1092 869
C5–H18 0.1115 0.1090 -662
C6–H19 0.1062 0.1094 1088
C6–H20 0.1148 0.1087 -1470
C8–H21 0.1136 0.1090 -1170
C8–H22 0.1094 0.1086 -296
C8–H23 0.1132 0.1090 -1262
C11–H24 0.1049 0.1088 1384
C11–H25 0.1070 0.1085 558
C11–H26 0.1041 0.1090 1628

**CC(=O)C[C@H](O)/C=C/P(C)C**

Energy above the relaxed shape: 108.6 kJ/mol

atom x y z Fx Fy Fz
C1 -0.4503 0.0171 -0.1197 -19 -36 79
C2 -0.3465 0.0123 -0.0109 189 -59 -246
O3 -0.3750 0.0326 0.1055 -167 115 223
C4 -0.2048 -0.0186 -0.0537 -27 11 28
C5 -0.1104 -0.0407 0.0641 -310 106 224
O6 -0.1003 0.0760 0.1428 -4455 1033 2047
C7 0.0253 -0.0802 0.0148 0 17 4
C8 0.1379 -0.0129 0.0391 39 -5 -17
P9 0.2973 -0.0687 -0.0265 -16 -2 10
C10 0.3958 -0.0639 0.1288 13 -4 -18
C11 0.3554 0.0897 -0.0998 1 22 34
H12 -0.4178 0.0836 -0.1995 18 16 -6
H13 -0.4618 -0.0822 -0.1632 5 9 11
H14 -0.5453 0.0506 -0.0792 -12 5 -3
H15 -0.2063 -0.1057 -0.1197 -31 -10 -21
H16 -0.1684 0.0653 -0.1137 -10 2 2
H17 -0.1503 -0.1232 0.1246 8 -34 -43
H18 -0.2150 0.0952 0.1890 4787 -1186 -2301
H19 0.0285 -0.1704 -0.0457 -1 -3 -4
H20 0.1330 0.0769 0.1000 -5 16 17
H21 0.3832 0.0306 0.1818 -1 4 3
H22 0.3649 -0.1455 0.1939 0 -2 3
H23 0.5013 -0.0774 0.1049 -9 2 6
H24 0.3469 0.1724 -0.0291 -4 -10 -8
H25 0.2965 0.1127 -0.1884 -6 -2 -16
H26 0.4596 0.0795 -0.1298 14 -5 -7

Bond to hydrogen, length, relaxed length, force on H away from its neighbour:
C1–H12 0.1088 0.1088 20
C1–H13 0.1090 0.1090 -13
C1–H14 0.1086 0.1086 11
C4–H15 0.1093 0.1093 21
C4–H16 0.1094 0.1094 -3
C5–H17 0.1098 0.1098 -1
O6–H18 0.1251 0.0962 -5419
C7–H19 0.1087 0.1087 5
C8–H20 0.1086 0.1086 23
C10–H21 0.1091 0.1091 5
C10–H22 0.1089 0.1089 3
C10–H23 0.1090 0.1090 -10
C11–H24 0.1091 0.1091 -12
C11–H25 0.1088 0.1088 16
C11–H26 0.1089 0.1089 16

**C=C(C)COC(=N)Cc1ccc(OC)cc1**

Energy above the relaxed shape: 287.4 kJ/mol

atom x y z Fx Fy Fz
C1 0.2298 0.3606 0.3806 -74 2560 1121
C2 0.2352 0.2455 0.3166 1598 -1211 777
C3 0.3108 0.1254 0.3795 468 323 283
C4 0.1843 0.2282 0.1792 -6 -1297 -149
O5 0.0890 0.1113 0.1915 463 1705 -2470
C6 0.0323 0.0887 0.0638 -877 -4266 6325
N7 0.0685 0.1441 -0.0341 1149 3131 -6235
C8 -0.0557 -0.0320 0.0759 -627 -1024 5143
C9 -0.1147 -0.0930 -0.0390 -1082 1916 -1760
C10 -0.0510 -0.1820 -0.1211 2373 -1094 3505
C11 -0.1147 -0.2296 -0.2308 3985 -3944 -3947
C12 -0.2238 -0.1753 -0.2854 -2000 -95 -929
O13 -0.2874 -0.2114 -0.4079 -96 2427 3684
C14 -0.2255 -0.3059 -0.4812 435 -3237 -206
C15 -0.2819 -0.0821 -0.2009 -6121 1745 -5248
C16 -0.2324 -0.0338 -0.0900 938 463 3180
H17 0.2792 0.3872 0.4774 -362 -970 -782
H18 0.1792 0.4523 0.3438 176 -929 -254
H19 0.3908 0.0844 0.3099 -726 715 811
H20 0.3560 0.1541 0.4828 -711 -507 -1855
H21 0.2409 0.0414 0.3920 157 306 146
H22 0.2699 0.2057 0.1054 -1398 58 1036
H23 0.1297 0.3155 0.1435 26 -147 0
H24 0.0192 0.1098 -0.1196 549 353 916
H25 -0.1341 -0.0122 0.1646 1212 -35 -2073
H26 -0.0027 -0.1159 0.1292 371 1013 -386
H27 0.0482 -0.2291 -0.0754 -2054 867 -1453
H28 -0.0513 -0.3077 -0.2946 -1509 1475 1369
H29 -0.1283 -0.2734 -0.5152 487 -109 -84
H30 -0.2167 -0.4095 -0.4232 -58 1909 -1177
H31 -0.2910 -0.3188 -0.5670 194 -317 -111
H32 -0.3867 -0.0318 -0.2454 2694 -1334 1193
H33 -0.2870 0.0424 -0.0319 431 -454 -368

Bond to hydrogen, length, relaxed length, force on H away from its neighbour:
C1–H17 0.1119 0.1080 -1067
C1–H18 0.1110 0.1081 -763
C3–H19 0.1137 0.1091 -1265
C3–H20 0.1164 0.1088 -2048
C3–H21 0.1100 0.1091 -317
C4–H22 0.1152 0.1091 -1713
C4–H23 0.1090 0.1090 -131
N7–H24 0.1045 0.1016 -1124
C8–H25 0.1200 0.1092 -2329
C8–H26 0.1126 0.1091 -763
C10–H27 0.1189 0.1082 -2615
C11–H28 0.1191 0.1079 -2503
C14–H29 0.1080 0.1091 432
C14–H30 0.1191 0.1091 -2239
C14–H31 0.1087 0.1085 8
C15–H32 0.1245 0.1081 -3234
C16–H33 0.1103 0.1083 -721

**N#Cc1ccc(/N=C\C=C\c2ccncc2)cc1**

Energy above the relaxed shape: 36.7 kJ/mol

atom x y z Fx Fy Fz
N1 -0.1339 -0.6084 0.0181 -9 -15 5
C2 -0.1097 -0.5080 -0.0342 15 8 -1
C3 -0.0793 -0.3835 -0.0982 -11 30 -8
C4 0.0511 -0.3336 -0.0959 -2 -24 7
C5 0.0802 -0.2127 -0.1570 14 -4 7
C6 -0.0207 -0.1405 -0.2211 18 43 -25
N7 0.0084 -0.0207 -0.2889 -3 -13 16
C8 0.0315 0.0858 -0.2219 7 6 -17
C9 0.0259 0.1021 -0.0773 -1 -12 -8
C10 0.0539 0.2208 -0.0209 2 30 24
C11 0.0507 0.2511 0.1221 182 704 -178
C12 0.0216 0.1562 0.2204 -120 -229 861
C13 0.0208 0.1951 0.3535 363 1301 -919
N14 0.0486 0.3268 0.3878 -1655 -5616 4817
C15 0.0744 0.4098 0.3013 1103 3650 -3457
C16 0.0778 0.3809 0.1654 11 -303 -1097
C17 -0.1505 -0.1916 -0.2254 -20 -2 10
C18 -0.1801 -0.3117 -0.1633 20 -14 2
H19 0.1288 -0.3897 -0.0461 -1 3 -1
H20 0.1810 -0.1737 -0.1562 -16 1 -3
H21 0.0564 0.1748 -0.2795 -3 -16 12
H22 -0.0026 0.0165 -0.0176 -3 -5 3
H23 0.0815 0.3033 -0.0858 -4 -7 8
H24 -0.0001 0.0535 0.1950 -5 -30 -24
H25 -0.0016 0.1228 0.4308 60 316 168
H26 0.0951 0.5101 0.3361 68 240 -165
H27 0.1012 0.4587 0.0940 -3 -35 -34
H28 -0.2273 -0.1359 -0.2772 1 -6 -2
H29 -0.2807 -0.3510 -0.1652 -9 -2 -1

Bond to hydrogen, length, relaxed length, force on H away from its neighbour:
C4–H19 0.1080 0.1080 -3
C5–H20 0.1081 0.1081 -15
C8–H21 0.1089 0.1089 -20
C9–H22 0.1082 0.1082 6
C10–H23 0.1085 0.1085 -11
C12–H24 0.1080 0.1080 35
C13–H25 0.1082 0.1082 -104
C15–H26 0.1082 0.1082 182
C16–H27 0.1082 0.1082 -3
C17–H28 0.1081 0.1081 -3
C18–H29 0.1080 0.1080 9